Bonds broken and formed, computed (isolated molecules, 298.15 K, bond dissociation enthalpies in kcal/mol, ±0.6 kcal/mol)

O=CC(O)CC(=O)CCCl + F → FCCl + CC(=O)CC(O)C=O: ΔH 12.6 kcal/mol
  broken: C-C in O=CC(O)CC(=O)CCCl 82.5, F-H in F 136.3
  formed: C-F in FCCl 109.7, C-H in CC(=O)CC(O)C=O 96.5

CCc1ccc2ccc(C=O)cc2n1 + OO → O=Cc1ccc2ccc(CO)nc2c1 + CO: ΔH -47.6 kcal/mol
  broken: C-C in CCc1ccc2ccc(C=O)cc2n1 78.7, O-O in OO 50.1
  formed: C-O in O=Cc1ccc2ccc(CO)nc2c1 84.6, C-O in CO 91.8